Calculated bond lengths and angles (gas phase, atoms numbered as in the SMILES, hydrogens last)

**C=C(CO/C=C\CC(C)=O)C(=O)O**

bond	length (Å)
C1=C2	1.334
C2-C3	1.505
C3-O4	1.415
O4-C5	1.364
C5=C6	1.333
C6-C7	1.501
C7-C8	1.522
C8-C9	1.506
C8=O10	1.211
C2-C11	1.481
C11=O12	1.208
C11-O13	1.345

angle	value (degrees)
C1-C2-C3	124.1
C1-C2-C11	122.2
C3-C2-C11	113.8
C2-C3-O4	112.4
C3-O4-C5	114.6
O4-C5-C6	121.7
C5-C6-C7	124.0
C6-C7-C8	110.0
C7-C8-C9	116.2
C7-C8-O10	121.3
C9-C8-O10	122.5
C2-C11-O12	123.1
C2-C11-O13	114.3
O12-C11-O13	122.6

**CS(=O)(=O)c1cccc(C(=O)OCO)c1**

bond	length (Å)
C1-S2	1.767
S2=O3	1.432
S2=O4	1.433
S2-C5	1.768
C5:C6	1.391
C6:C7	1.391
C7:C8	1.388
C8:C9	1.395
C9-C10	1.486
C10=O11	1.211
C10-O12	1.337
O12-C13	1.443
C13-O14	1.378
C9:C15	1.392
C15:C5	1.389

angle	value (degrees)
C1-S2-O3	107.7
C1-S2-O4	107.8
C1-S2-C5	103.3
O3-S2-O4	120.9
O3-S2-C5	107.9
O4-S2-C5	107.8
S2-C5-C6	119.4
S2-C5-C15	119.1
C6-C5-C15	121.6
C5-C6-C7	119.2
C6-C7-C8	120.0
C7-C8-C9	120.3
C8-C9-C10	118.1
C8-C9-C15	120.3

**NC[P@](COC(F)(F)F)c1ccnnc1**

bond	length (Å)
N1-C2	1.461
C2-P3	1.845
P3-C4	1.839
C4-O5	1.438
O5-C6	1.342
C6-F7	1.336
C6-F8	1.339
C6-F9	1.318
P3-C10	1.822
C10:C11	1.383
C11:C12	1.394
C12:N13	1.329
N13:N14	1.334
N14:C15	1.328
C15:C10	1.402

angle	value (degrees)
N1-C2-P3	109.1
C2-P3-C4	98.4
C2-P3-C10	101.8
C4-P3-C10	99.7
P3-C4-O5	110.9
C4-O5-C6	114.7
O5-C6-F7	112.4
O5-C6-F8	112.3
O5-C6-F9	108.3
F7-C6-F8	106.6
F7-C6-F9	108.6
F8-C6-F9	108.5
P3-C10-C11	123.4
P3-C10-C15	120.9

**CCNC(=O)c1cccc(C(=O)OC)c1OC(F)(F)C(C)=O**

bond	length (Å)
C1-C2	1.521
C2-N3	1.452
N3-C4	1.348
C4=O5	1.223
C4-C6	1.512
C6:C7	1.395
C7:C8	1.386
C8:C9	1.387
C9:C10	1.394
C10-C11	1.493
C11=O12	1.205
C11-O13	1.336
O13-C14	1.432
C10:C15	1.395
C15-O16	1.397
O16-C17	1.351
C17-F18	1.354
C17-F19	1.354
C17-C20	1.546
C20-C21	1.496
C20=O22	1.204
C15:C6	1.394

angle	value (degrees)
C1-C2-N3	112.3
C2-N3-C4	120.4
N3-C4-O5	122.6
N3-C4-C6	118.1
O5-C4-C6	119.2
C4-C6-C7	115.6
C4-C6-C15	126.4
C7-C6-C15	118.0
C6-C7-C8	121.2
C7-C8-C9	119.8
C8-C9-C10	120.6
C9-C10-C11	116.2
C9-C10-C15	118.7
C11-C10-C15	125.1

**C#CC/C=C\C(=O)OCC(=C)C**

bond	length (Å)
C1#C2	1.205
C2-C3	1.463
C3-C4	1.503
C4=C5	1.337
C5-C6	1.477
C6=O7	1.209
C6-O8	1.345
O8-C9	1.441
C9-C10	1.495
C10=C11	1.333
C10-C12	1.498

angle	value (degrees)
C1-C2-C3	178.5
C2-C3-C4	111.0
C3-C4-C5	127.3
C4-C5-C6	125.0
C5-C6-O7	127.0
C5-C6-O8	109.8
O7-C6-O8	123.2
C6-O8-C9	114.9
O8-C9-C10	107.6
C9-C10-C11	120.4
C9-C10-C12	116.3
C11-C10-C12	123.3

**O=C(N[C@H]1CC[C@@H]2CCC[C@@H]2C1)c1c[nH]cn1**

bond	length (Å)
O1=C2	1.224
C2-N3	1.349
N3-C4	1.449
C4-C5	1.526
C5-C6	1.523
C6-C7	1.528
C7-C8	1.528
C8-C9	1.543
C9-C10	1.547
C10-C11	1.538
C11-C12	1.525
C2-C13	1.479
C13:C14	1.367
C14:N15	1.370
N15:C16	1.361
C16:N17	1.309
C12-C4	1.523
N17:C13	1.379
C11-C7	1.535

angle	value (degrees)
O1-C2-N3	124.3
O1-C2-C13	121.8
N3-C2-C13	113.9
C2-N3-C4	122.1
N3-C4-C5	111.9
N3-C4-C12	109.5
C5-C4-C12	110.8
C4-C5-C6	110.3
C5-C6-C7	111.7
C6-C7-C8	112.1
C6-C7-C11	111.4
C8-C7-C11	102.2
C7-C8-C9	104.7
C8-C9-C10	105.8